# Bond dissociation enthalpies of CNCC1CN1C(=O)O, calculated (gas phase, 298.15 K, ±0.5 kcal/mol)

bond,radicals formed,bond dissociation enthalpy (kcal/mol)
C-N,C[NH] + [CH2]C1CN1C(=O)O,82.0
C-N,[CH3] + [NH]CC1CN1C(=O)O,82.7
C-H,CN[CH]C1CN1C(=O)O + [H],89.0
C-N,CNCC1C[N]1 + O=[C]O,89.5
C-C,[CH2]NC + O=C(O)N1[CH]C1,90.9
C-H,[CH2]NCC1CN1C(=O)O + [H],92.8
N-H,C[N]CC1CN1C(=O)O + [H],95.7
C-H,CNC[C]1CN1C(=O)O + [H],105.9
C-H,CNCC1[CH]N1C(=O)O + [H],108.4
O-H,CNCC1CN1C([O])=O + [H],108.6
C-O,CNCC1CN1[C]=O + [OH],109.5